Reaction energies, computed (isolated molecules, 298.15 K, ±3 kJ/mol):

reaction	type	ΔH (kJ/mol)
C#CN1CCN(C2CC2)CC1 + [H][H] -> C#CN1CCN(C(C)C)CC1	opening of the three-membered ring with hydrogen	-144